Conformers, calculated (gas phase, atoms numbered as in the SMILES, hydrogens last, from a machine-learned potential, ±0.4 kJ/mol)

COc1ccc(N2C[C@@H]2CCl)cc1:

conformer  shape                                                    ΔE (kJ/mol)
1          C1-O2-C3-C4 179°; C5-C6-N7-C8 52°; C8-C9-C10-Cl11 -153°  0.0
2          C1-O2-C3-C4 1°; C5-C6-N7-C8 53°; C8-C9-C10-Cl11 -153°    0.1
3          C1-O2-C3-C4 1°; C5-C6-N7-C8 52°; C8-C9-C10-Cl11 89°      2.2
4          C1-O2-C3-C4 180°; C5-C6-N7-C8 55°; C8-C9-C10-Cl11 88°    2.4

CC(C)c1ccc(Br)c([C@@](C)(CF)CC#CN2CCCC2)c1:

conformer  shape                                                                           ΔE (kJ/mol)
1          C1-C2-C4-C5 65°; C7-C9-C10-C11 176°; C9-C10-C12-F13 177°; C9-C10-C14-C15 42°    0.0
2          C1-C2-C4-C5 120°; C7-C9-C10-C11 177°; C9-C10-C12-F13 -65°; C9-C10-C14-C15 48°   0.8
3          C1-C2-C4-C5 -108°; C7-C9-C10-C11 180°; C9-C10-C12-F13 178°; C9-C10-C14-C15 50°  2.1
4          C1-C2-C4-C5 125°; C7-C9-C10-C11 177°; C9-C10-C12-F13 178°; C9-C10-C14-C15 46°   2.2
5          C1-C2-C4-C5 -115°; C7-C9-C10-C11 177°; C9-C10-C12-F13 -65°; C9-C10-C14-C15 47°  2.7

CC(=O)N[C@@H]1C[C@@H](C#N)C[C@]1(Br)Cc1ccccc1:

conformer  shape                                                                            ΔE (kJ/mol)
1          C1-C2-N4-C5 -179°; C2-N4-C5-C6 39°; C10-C11-C13-C14 -166°; C11-C13-C14-C15 111°  0.0
2          C1-C2-N4-C5 -175°; C2-N4-C5-C6 41°; C10-C11-C13-C14 55°; C11-C13-C14-C15 93°     2.5
3          C1-C2-N4-C5 -180°; C2-N4-C5-C6 42°; C10-C11-C13-C14 55°; C11-C13-C14-C15 89°     4.8
4          C1-C2-N4-C5 175°; C2-N4-C5-C6 40°; C10-C11-C13-C14 -61°; C11-C13-C14-C15 71°     5.5
5          C1-C2-N4-C5 -171°; C2-N4-C5-C6 -64°; C10-C11-C13-C14 54°; C11-C13-C14-C15 90°    6.2

c1nnnn1C[C@@H]1CC[C@@H]2CC[C@@]2(/N=N/[C@H]2CCCSC2)C1:

conformer  shape                                                                           ΔE (kJ/mol)
1          N4-N5-C6-C7 92°; N5-C6-C7-C8 63°; C12-C13-N14-N15 145°; N14-N15-C16-C17 130°    0.0
2          N4-N5-C6-C7 -86°; N5-C6-C7-C8 61°; C12-C13-N14-N15 121°; N14-N15-C16-C17 -126°  5.7
3          N4-N5-C6-C7 66°; N5-C6-C7-C8 -178°; C12-C13-N14-N15 137°; N14-N15-C16-C17 116°  7.7
4          N4-N5-C6-C7 -68°; N5-C6-C7-C8 -60°; C12-C13-N14-N15 135°; N14-N15-C16-C17 111°  8.4

CN(C)CCCC(C)(C)C:

conformer  shape                                                                  ΔE (kJ/mol)
1          C1-N2-C4-C5 66°; N2-C4-C5-C6 57°; C4-C5-C6-C7 178°; C5-C6-C7-C8 -61°   0.0
2          C1-N2-C4-C5 174°; N2-C4-C5-C6 -59°; C4-C5-C6-C7 171°; C5-C6-C7-C8 55°  0.2
3          C1-N2-C4-C5 68°; N2-C4-C5-C6 174°; C4-C5-C6-C7 180°; C5-C6-C7-C8 61°   1.0
4          C1-N2-C4-C5 64°; N2-C4-C5-C6 -180°; C4-C5-C6-C7 180°; C5-C6-C7-C8 61°  5.7
5          C1-N2-C4-C5 64°; N2-C4-C5-C6 52°; C4-C5-C6-C7 92°; C5-C6-C7-C8 -55°    8.0

COC(=O)O/N=C(/C=O)NC(=O)OC(=O)c1nnn[nH]1:

conformer  shape                                                                                       ΔE (kJ/mol)
1          C1-O2-C3-O4 -1°; O2-C3-O5-N6 175°; C3-O5-N6-C7 172°; N6-C7-C8-O9 -173°; N6-C7-N10-C11 -51°  0.0
2          C1-O2-C3-O4 1°; O2-C3-O5-N6 -178°; C3-O5-N6-C7 -177°; N6-C7-C8-O9 154°; N6-C7-N10-C11 144°  2.2